## Bond lengths and angles of C=C/C=C/C=C/N(C)C (calculated, isolated molecules, atoms numbered as in the SMILES, hydrogens last)

bond,length (Å)
C1=C2,1.341
C2-C3,1.447
C3=C4,1.349
C4-C5,1.442
C5=C6,1.351
C6-N7,1.378
N7-C8,1.444
N7-C9,1.449
C1-H10,1.082
C1-H11,1.080
C2-H12,1.085
C3-H13,1.086
C4-H14,1.087
C5-H15,1.082
C6-H16,1.084
C8-H17,1.098
C8-H18,1.087
C8-H19,1.088
C9-H20,1.088
C9-H21,1.097
C9-H22,1.088

angle,value (degrees)
C1-C2-C3,124.3
C2-C3-C4,123.5
C3-C4-C5,124.8
C4-C5-C6,121.6
C5-C6-N7,127.2
C6-N7-C8,117.2
C6-N7-C9,115.8
C8-N7-C9,114.4